Computed reaction energies (gas phase, 298.15 K, machine-learned potential, ±0.8 kcal/mol)

| reaction | type | heat of reaction (kcal/mol) | Gibbs energy of reaction (kcal/mol) | log10 K |
| --- | --- | --- | --- | --- |
| C[Si](C)(C)c1nonc1[N+](=O)[O-] + water (O) → C[Si](C)(C)c1cnon1 + nitric acid (O[N+](=O)[O-]) | reverse of the nitration of the aromatic ring with nitric acid | 21.3 | 19.4 | -14.2 |
| CC(=O)C1(C)CC(OCCC(N)=O)SC(Cl)C1N + hydrogen chloride (Cl) → CC(=O)C1(C)CC(OCCC(N)=O)SCC1N + chlorine (ClCl) | reverse of the chlorination of a saturated carbon | 23.5 | 22.4 | -16.5 |
| O=C(O)C1(Cl)CN(C(F)(F)F)CCO1 + hydrogen chloride (Cl) → O=C(O)C1CN(C(F)(F)F)CCO1 + chlorine (ClCl) | reverse of the chlorination of a saturated carbon | 28.7 | 27.9 | -20.5 |